# Calculated electron affinities of radicals (isolated molecules, 298.15 K, ±2 kJ/mol)

| radical | anion | electron affinity (kJ/mol) |
| --- | --- | --- |
| C#CC([NH])NC(=O)c1ccccc1 | C#CC([NH-])NC(=O)c1ccccc1 | 179 |
| C#CC(N)[N]C(=O)c1ccccc1 | C#CC(N)[N-]C(=O)c1ccccc1 | 318 |
| [C]#CC(N)NC(=O)c1ccccc1 | [C-]#CC(N)NC(=O)c1ccccc1 | 338 |